Computed conformers (isolated molecules, atoms numbered as in the SMILES, hydrogens last, from a machine-learned potential, ±0.1 kcal/mol)

**CO[C@H]1C=CCC[C@@H]1S**

conformer	shape	ΔE (kcal/mol)
1	C1-O2-C3-C4 83°; C7-C8-S9-H21 -177°	0.00
2	C1-O2-C3-C4 154°; C7-C8-S9-H21 -73°	0.43
3	C1-O2-C3-C4 -64°; C7-C8-S9-H21 -161°	0.63
4	C1-O2-C3-C4 90°; C7-C8-S9-H21 -39°	1.45
5	C1-O2-C3-C4 153°; C7-C8-S9-H21 174°	1.65

**NCC(=S)CCCO**

conformer	shape	ΔE (kcal/mol)
1	H9-N1-C2-C3 -172°; N1-C2-C3-S4 -165°; C2-C3-C5-C6 89°; C3-C5-C6-C7 -64°; C5-C6-C7-O8 -58°; hydrogen bond O8-H···N1 1.97 Å	0.00
2	H9-N1-C2-C3 156°; N1-C2-C3-S4 -17°; C2-C3-C5-C6 -106°; C3-C5-C6-C7 58°; C5-C6-C7-O8 59°	0.93
3	H9-N1-C2-C3 -163°; N1-C2-C3-S4 -106°; C2-C3-C5-C6 -131°; C3-C5-C6-C7 87°; C5-C6-C7-O8 -61°; hydrogen bond O8-H···N1 1.98 Å	0.98
4	H9-N1-C2-C3 -61°; N1-C2-C3-S4 -101°; C2-C3-C5-C6 89°; C3-C5-C6-C7 60°; C5-C6-C7-O8 53°	1.60
5	H9-N1-C2-C3 58°; N1-C2-C3-S4 -100°; C2-C3-C5-C6 87°; C3-C5-C6-C7 -173°; C5-C6-C7-O8 62°	3.12

**CC#C[C@H]1CC[C@H]1SC**

conformer	shape	ΔE (kcal/mol)
1	C6-C7-S8-C9 -180°	0.00
2	C6-C7-S8-C9 174°	0.31
3	C6-C7-S8-C9 -74°	0.59
4	C6-C7-S8-C9 -76°	1.01
5	C6-C7-S8-C9 48°	1.13

**CC#C[C@H]1CC[C@@H]1SC**

conformer	shape	ΔE (kcal/mol)
1	C6-C7-S8-C9 -178°	0.00
2	C6-C7-S8-C9 -56°	0.83
3	C6-C7-S8-C9 74°	0.99
4	C6-C7-S8-C9 -172°	1.58